## Calculated electron affinities of radicals (isolated molecules, 298.15 K, ±2 kJ/mol)

radical: anion; electron affinity (kJ/mol)
FC(F)(F)c1ccc([S])nc1: FC(F)(F)c1ccc([S-])nc1; 299